## Conformers, computed (gas phase, atoms numbered as in the SMILES, hydrogens last, ±0.4 kJ/mol)

### CC(=O)OC[C@@](N)(C#N)C(C)(C)C

| conformer | shape | ΔE (kJ/mol) |
| --- | --- | --- |
| 1 | C1-C2-O4-C5 179°; C2-O4-C5-C6 -173°; O4-C5-C6-N7 -61°; C5-C6-N7-H19 52°; C5-C6-C10-C11 -65° | 0.0 |
| 2 | C1-C2-O4-C5 178°; C2-O4-C5-C6 99°; O4-C5-C6-N7 -52°; C5-C6-N7-H19 74°; C5-C6-C10-C11 -50° | 7.2 |
| 3 | C1-C2-O4-C5 177°; C2-O4-C5-C6 -180°; O4-C5-C6-N7 -54°; C5-C6-N7-H19 -56°; C5-C6-C10-C11 -52° | 9.2 |
| 4 | C1-C2-O4-C5 -178°; C2-O4-C5-C6 171°; O4-C5-C6-N7 -172°; C5-C6-N7-H19 57°; C5-C6-C10-C11 170° | 9.6 |
| 5 | C1-C2-O4-C5 179°; C2-O4-C5-C6 -177°; O4-C5-C6-N7 58°; C5-C6-N7-H19 179°; C5-C6-C10-C11 -173° | 15.7 |

### CC(=O)OC[C@@](N)(C#N)CC#N

| conformer | shape | ΔE (kJ/mol) |
| --- | --- | --- |
| 1 | C1-C2-O4-C5 177°; C2-O4-C5-C6 -95°; O4-C5-C6-N7 57°; C5-C6-N7-H18 53°; C5-C6-C10-C11 174° | 0.0 |
| 2 | C1-C2-O4-C5 180°; C2-O4-C5-C6 102°; O4-C5-C6-N7 61°; C5-C6-N7-H18 -60°; C5-C6-C10-C11 77° | 2.0 |
| 3 | C1-C2-O4-C5 -178°; C2-O4-C5-C6 172°; O4-C5-C6-N7 179°; C5-C6-N7-H18 65°; C5-C6-C10-C11 175° | 2.9 |
| 4 | C1-C2-O4-C5 178°; C2-O4-C5-C6 -179°; O4-C5-C6-N7 -61°; C5-C6-N7-H18 174°; C5-C6-C10-C11 -60° | 5.1 |
| 5 | C1-C2-O4-C5 -180°; C2-O4-C5-C6 177°; O4-C5-C6-N7 178°; C5-C6-N7-H18 171°; C5-C6-C10-C11 63° | 5.7 |

### CC(=O)OC[C@@](N)(C#N)CO

| conformer | shape | ΔE (kJ/mol) |
| --- | --- | --- |
| 1 | C1-C2-O4-C5 179°; C2-O4-C5-C6 -177°; O4-C5-C6-N7 -59°; C5-C6-N7-H17 167°; C5-C6-C10-O11 62°; hydrogen bond O11-H···N7 2.26 Å | 0.0 |
| 2 | C1-C2-O4-C5 178°; C2-O4-C5-C6 180°; O4-C5-C6-N7 -63°; C5-C6-N7-H17 174°; C5-C6-C10-O11 -64° | 3.7 |
| 3 | C1-C2-O4-C5 178°; C2-O4-C5-C6 101°; O4-C5-C6-N7 60°; C5-C6-N7-H17 -169°; C5-C6-C10-O11 180° | 8.8 |
| 4 | C1-C2-O4-C5 179°; C2-O4-C5-C6 179°; O4-C5-C6-N7 62°; C5-C6-N7-H17 -171°; C5-C6-C10-O11 179° | 9.5 |
| 5 | C1-C2-O4-C5 177°; C2-O4-C5-C6 97°; O4-C5-C6-N7 -59°; C5-C6-N7-H17 78°; C5-C6-C10-O11 -56° | 9.9 |

### CC(=O)OC[C@@](N)(C#N)OC(F)(F)F

| conformer | shape | ΔE (kJ/mol) |
| --- | --- | --- |
| 1 | C1-C2-O4-C5 -177°; C2-O4-C5-C6 93°; O4-C5-C6-N7 -58°; C5-C6-N7-H20 -177°; C5-C6-O10-C11 -91° | 0.0 |
| 2 | C1-C2-O4-C5 -178°; C2-O4-C5-C6 94°; O4-C5-C6-N7 -60°; C5-C6-N7-H20 -179°; C5-C6-O10-C11 51° | 0.8 |
| 3 | C1-C2-O4-C5 -178°; C2-O4-C5-C6 -93°; O4-C5-C6-N7 56°; C5-C6-N7-H20 34°; C5-C6-O10-C11 -163°; hydrogen bond N7-H···O3 2.18 Å | 4.0 |
| 4 | C1-C2-O4-C5 -176°; C2-O4-C5-C6 165°; O4-C5-C6-N7 48°; C5-C6-N7-H20 180°; C5-C6-O10-C11 55° | 4.1 |
| 5 | C1-C2-O4-C5 -177°; C2-O4-C5-C6 -76°; O4-C5-C6-N7 96°; C5-C6-N7-H20 -178°; C5-C6-O10-C11 -160°; hydrogen bond N7-H···O3 2.02 Å | 4.5 |

### CC(=O)OC[C@@H](N)C#N

| conformer | shape | ΔE (kJ/mol) |
| --- | --- | --- |
| 1 | C1-C2-O4-C5 180°; C2-O4-C5-C6 -178°; O4-C5-C6-N7 -61°; C5-C6-N7-H16 63° | 0.0 |
| 2 | C1-C2-O4-C5 179°; C2-O4-C5-C6 -75°; O4-C5-C6-N7 -173°; C5-C6-N7-H16 -166° | 1.3 |
| 3 | C1-C2-O4-C5 176°; C2-O4-C5-C6 -95°; O4-C5-C6-N7 58°; C5-C6-N7-H16 57° | 1.3 |
| 4 | C1-C2-O4-C5 -179°; C2-O4-C5-C6 173°; O4-C5-C6-N7 177°; C5-C6-N7-H16 -172° | 3.6 |

### CC(C)(C)[C@@](N)(C#N)CC#N

| conformer | shape | ΔE (kJ/mol) |
| --- | --- | --- |
| 1 | C1-C2-C5-N6 62°; C2-C5-N6-H21 -177°; C2-C5-C9-C10 178° | 0.0 |
| 2 | C1-C2-C5-N6 55°; C2-C5-N6-H21 -71°; C2-C5-C9-C10 172° | 7.6 |
| 3 | C1-C2-C5-N6 61°; C2-C5-N6-H21 58°; C2-C5-C9-C10 78° | 9.2 |
| 4 | C1-C2-C5-N6 -58°; C2-C5-N6-H21 65°; C2-C5-C9-C10 -176° | 16.5 |
| 5 | C1-C2-C5-N6 -47°; C2-C5-N6-H21 67°; C2-C5-C9-C10 -58° | 16.7 |